Reaction enthalpies from bond strengths (calculated, isolated molecules, 298.15 K, bond dissociation enthalpies in kcal/mol, from a machine-learned potential, ±0.6 kcal/mol)

CCc1ccc2cccc(N)c2c1 + hydrogen peroxide, OO -> methanol, CO + Nc1cccc2ccc(CO)cc12: ΔH -45.7 kcal/mol
  broken: C-C in CCc1ccc2cccc(N)c2c1 76.3, O-O in hydrogen peroxide, OO 50.1
  formed: C-O in methanol, CO 91.8, C-O in Nc1cccc2ccc(CO)cc12 80.3

CCc1ccc2cccc(S(C)(=O)=O)c2c1 + bromine, BrBr -> CS(=O)(=O)c1cccc2ccc(Br)cc12 + bromoethane, CCBr: ΔH -3.8 kcal/mol
  broken: C-C in CCc1ccc2cccc(S(C)(=O)=O)c2c1 103.0, Br-Br in bromine, BrBr 46.0
  formed: C-Br in CS(=O)(=O)c1cccc2ccc(Br)cc12 81.9, C-Br in bromoethane, CCBr 70.9